Calculated isomers (gas phase, 298.15 K)

C17H19N (±0.012 eV)

isomer: enthalpy above the lowest of these (eV)
- Cc1ccc([C@H]2CC[C@@H](c3ccncc3)C2)cc1: 0.000
- Cc1ccc([C@H]2CC[C@H](c3ccncc3)C2)cc1: 0.004

C10H7Cl2FN6O2S2 (±0.014 eV)

- C#CNN[C@]1(O)c2nc(Nc3nnc(Cl)s3)sc2[C@@]1(F)[C@@H](O)Cl: 0.000
- C#CNN[C@]1(O)c2nc(Nc3nnc(Cl)s3)sc2[C@@]1(F)[C@H](O)Cl: 0.107
- C#CNN[C@]1(O)c2nc(Nc3nnc(Cl)s3)sc2[C@]1(F)[C@H](O)Cl: 0.121
- C#CNN[C@]1(O)c2nc(Nc3nnc(Cl)s3)sc2[C@]1(F)[C@@H](O)Cl: 0.150

C10H10FNO2 (±0.03 eV)

- NC(=O)CCC(=O)c1ccc(F)cc1: 0.000
- CC(=O)c1cccc(C(=O)NCF)c1: 0.150
- CC(=O)Nc1ccc(F)c(C(C)=O)c1: 0.192
- CC(=O)CNC(=O)c1cccc(F)c1: 0.230

C5H9O2P (±0.016 eV)

- C=CC[P@H]CC(=O)O: 0.000
- C=C(C)C[P@H]C(=O)O: 0.063
- C=C[P@H]CCC(=O)O: 0.090
- CC(=O)C[P@H]C(C)=O: 0.090
- C=CCC[P@H]C(=O)O: 0.219
- CP(C)C(=O)CC=O: 0.329
- CC(=O)CC[P@H]C=O: 0.442
- CP(C)C(=O)[C@H]1CO1: 1.256

C15H24N2O4S (±0.014 eV)

- CC(=O)[C@H]1C[C@]2(C(=O)O[C@H]3CCOC3)NCC[C@@]2(S)CCN1: 0.000
- CC(=O)[C@H]1C[C@]2(C(=O)O[C@@H]3CCOC3)NCC[C@@]2(S)CCN1: 0.088
- CC(=O)[C@H]1C[C@]2(C(=O)O[C@@H]3CCOC3)NCC[C@]2(S)CCN1: 0.094
- CC(=O)[C@H]1C[C@]2(C(=O)O[C@H]3CCOC3)NCC[C@]2(S)CCN1: 0.143

C14H22N2O4S (±0.013 eV)

- COc1nsc(CO[C@H]2N[C@H]3C[C@@H](C)CC[C@]32OC)c1O: 0.000
- COc1nsc(CO[C@H]2N[C@@H]3C[C@H](C)CC[C@@]32OC)c1O: 0.148
- COc1nsc(CO[C@H]2N[C@H]3C[C@H](C)CC[C@]32OC)c1O: 0.229
- COc1nsc(CO[C@H]2N[C@@H]3C[C@H](C)CC[C@]32OC)c1O: 0.590